Bond lengths and angles (computed, isolated molecules, atoms numbered as in the SMILES, hydrogens last)

C=CC[C@@H]1C(=O)OC[C@H]1CN

{"bond": "C1=C2", "length_angstrom": 1.332}
{"bond": "C2-C3", "length_angstrom": 1.495}
{"bond": "C3-C4", "length_angstrom": 1.526}
{"bond": "C4-C5", "length_angstrom": 1.521}
{"bond": "C5=O6", "length_angstrom": 1.197}
{"bond": "C5-O7", "length_angstrom": 1.350}
{"bond": "O7-C8", "length_angstrom": 1.439}
{"bond": "C8-C9", "length_angstrom": 1.528}
{"bond": "C9-C10", "length_angstrom": 1.516}
{"bond": "C10-N11", "length_angstrom": 1.463}
{"bond": "C9-C4", "length_angstrom": 1.526}

{"angle": "C1-C2-C3", "value_degrees": 124.5}
{"angle": "C2-C3-C4", "value_degrees": 113.1}
{"angle": "C3-C4-C5", "value_degrees": 110.7}
{"angle": "C3-C4-C9", "value_degrees": 117.0}
{"angle": "C5-C4-C9", "value_degrees": 103.2}
{"angle": "C4-C5-O6", "value_degrees": 127.3}
{"angle": "C4-C5-O7", "value_degrees": 110.1}
{"angle": "O6-C5-O7", "value_degrees": 122.6}
{"angle": "C5-O7-C8", "value_degrees": 110.5}
{"angle": "O7-C8-C9", "value_degrees": 106.2}
{"angle": "C8-C9-C10", "value_degrees": 112.1}
{"angle": "C8-C9-C4", "value_degrees": 102.3}
{"angle": "C10-C9-C4", "value_degrees": 115.4}
{"angle": "C9-C10-N11", "value_degrees": 109.3}

C=CC[C@@H]1C(=O)OC[C@@H]1Cl

{"bond": "C1=C2", "length_angstrom": 1.332}
{"bond": "C2-C3", "length_angstrom": 1.497}
{"bond": "C3-C4", "length_angstrom": 1.519}
{"bond": "C4-C5", "length_angstrom": 1.520}
{"bond": "C5=O6", "length_angstrom": 1.194}
{"bond": "C5-O7", "length_angstrom": 1.358}
{"bond": "O7-C8", "length_angstrom": 1.433}
{"bond": "C8-C9", "length_angstrom": 1.521}
{"bond": "C9-Cl10", "length_angstrom": 1.788}
{"bond": "C9-C4", "length_angstrom": 1.522}

{"angle": "C1-C2-C3", "value_degrees": 124.3}
{"angle": "C2-C3-C4", "value_degrees": 111.2}
{"angle": "C3-C4-C5", "value_degrees": 114.2}
{"angle": "C3-C4-C9", "value_degrees": 119.0}
{"angle": "C5-C4-C9", "value_degrees": 102.2}
{"angle": "C4-C5-O6", "value_degrees": 128.1}
{"angle": "C4-C5-O7", "value_degrees": 109.1}
{"angle": "O6-C5-O7", "value_degrees": 122.8}
{"angle": "C5-O7-C8", "value_degrees": 110.0}
{"angle": "O7-C8-C9", "value_degrees": 105.6}
{"angle": "C8-C9-Cl10", "value_degrees": 109.7}
{"angle": "C8-C9-C4", "value_degrees": 100.9}
{"angle": "Cl10-C9-C4", "value_degrees": 111.8}

C=CC[C@@H]1C(=O)OC[C@@H]1OC(F)(F)F

{"bond": "C1=C2", "length_angstrom": 1.331}
{"bond": "C2-C3", "length_angstrom": 1.497}
{"bond": "C3-C4", "length_angstrom": 1.521}
{"bond": "C4-C5", "length_angstrom": 1.520}
{"bond": "C5=O6", "length_angstrom": 1.193}
{"bond": "C5-O7", "length_angstrom": 1.357}
{"bond": "O7-C8", "length_angstrom": 1.433}
{"bond": "C8-C9", "length_angstrom": 1.523}
{"bond": "C9-O10", "length_angstrom": 1.439}
{"bond": "O10-C11", "length_angstrom": 1.339}
{"bond": "C11-F12", "length_angstrom": 1.318}
{"bond": "C11-F13", "length_angstrom": 1.336}
{"bond": "C11-F14", "length_angstrom": 1.341}
{"bond": "C9-C4", "length_angstrom": 1.520}

{"angle": "C1-C2-C3", "value_degrees": 124.2}
{"angle": "C2-C3-C4", "value_degrees": 111.5}
{"angle": "C3-C4-C5", "value_degrees": 113.8}
{"angle": "C3-C4-C9", "value_degrees": 117.7}
{"angle": "C5-C4-C9", "value_degrees": 102.5}
{"angle": "C4-C5-O6", "value_degrees": 127.9}
{"angle": "C4-C5-O7", "value_degrees": 109.2}
{"angle": "O6-C5-O7", "value_degrees": 122.9}
{"angle": "C5-O7-C8", "value_degrees": 110.3}
{"angle": "O7-C8-C9", "value_degrees": 105.7}
{"angle": "C8-C9-O10", "value_degrees": 110.5}
{"angle": "C8-C9-C4", "value_degrees": 101.4}
{"angle": "O10-C9-C4", "value_degrees": 107.6}
{"angle": "C9-O10-C11", "value_degrees": 115.7}

C=CC[C@@H]1C(=O)OC[C@H]1OC(F)(F)F

{"bond": "C1=C2", "length_angstrom": 1.332}
{"bond": "C2-C3", "length_angstrom": 1.497}
{"bond": "C3-C4", "length_angstrom": 1.526}
{"bond": "C4-C5", "length_angstrom": 1.518}
{"bond": "C5=O6", "length_angstrom": 1.194}
{"bond": "C5-O7", "length_angstrom": 1.357}
{"bond": "O7-C8", "length_angstrom": 1.434}
{"bond": "C8-C9", "length_angstrom": 1.528}
{"bond": "C9-O10", "length_angstrom": 1.433}
{"bond": "O10-C11", "length_angstrom": 1.340}
{"bond": "C11-F12", "length_angstrom": 1.317}
{"bond": "C11-F13", "length_angstrom": 1.336}
{"bond": "C11-F14", "length_angstrom": 1.340}
{"bond": "C9-C4", "length_angstrom": 1.512}

{"angle": "C1-C2-C3", "value_degrees": 124.0}
{"angle": "C2-C3-C4", "value_degrees": 112.5}
{"angle": "C3-C4-C5", "value_degrees": 113.4}
{"angle": "C3-C4-C9", "value_degrees": 116.4}
{"angle": "C5-C4-C9", "value_degrees": 102.4}
{"angle": "C4-C5-O6", "value_degrees": 127.6}
{"angle": "C4-C5-O7", "value_degrees": 109.8}
{"angle": "O6-C5-O7", "value_degrees": 122.6}
{"angle": "C5-O7-C8", "value_degrees": 110.5}
{"angle": "O7-C8-C9", "value_degrees": 105.0}
{"angle": "C8-C9-O10", "value_degrees": 112.6}
{"angle": "C8-C9-C4", "value_degrees": 102.8}
{"angle": "O10-C9-C4", "value_degrees": 109.1}
{"angle": "C9-O10-C11", "value_degrees": 115.3}